Calculated geometry of COc1ccc([C@@H]2CC[C@@H](C(C)(C)C)CC2)cc1, C17H26O (gas phase, Å, at the energy minimum)

44
C17H26O
O -6.03 0.51 1.43
C 1.68 -1.03 0.50
C -0.08 0.84 -0.90
C -0.42 0.38 0.52
H 3.56 0.78 -2.90
C -4.68 0.53 1.27
H 4.76 -0.50 -3.05
H 0.06 1.07 1.22
H 1.91 1.53 -0.49
H 3.94 -2.49 -0.12
H 4.99 -2.26 -1.51
H 3.34 -2.82 -1.75
H -0.59 0.19 -1.62
C -2.44 1.26 1.75
C 4.39 0.18 -0.39
C 2.01 -0.58 -0.93
C -6.57 1.39 2.39
C 3.97 -2.15 -1.15
C 3.51 -0.70 -1.29
H -0.04 -1.33 1.78
H 2.17 -0.35 1.21
C -4.16 -0.33 0.29
H 1.49 -1.27 -1.61
H 4.33 -0.13 0.65
H 2.06 -2.03 0.69
H 5.44 0.09 -0.70
H -4.85 -0.95 -0.27
H 4.12 1.23 -0.46
H -7.64 1.25 2.35
C 1.42 0.81 -1.16
C -3.81 1.32 2.01
C 0.17 -1.01 0.76
C -2.80 -0.38 0.06
H -6.33 2.43 2.15
H -0.48 1.84 -1.06
H -1.77 1.89 2.33
C 3.73 -0.28 -2.75
H -6.21 1.15 3.39
H -0.32 -1.73 0.10
C -1.91 0.42 0.78
H -2.43 -1.05 -0.71
H -4.18 1.99 2.77
H 1.61 1.15 -2.18
H 3.06 -0.84 -3.41

Rotational constants (GHz): 1.556, 0.140, 0.139